Bond dissociation enthalpies (calculated, gas phase, 298.15 K, some bonds left out, from a machine-learned potential, ±0.4 kcal/mol)

**CCCCCCCC=O**

bond,radicals formed,bond dissociation enthalpy (kcal/mol)
C-C,[CH2]CCCCC + [CH2]C=O,82.6
C-C,[CH2]CCCCCC + formyl radical ([CH]=O),83.9
C-C,ethyl radical ([CH2]C) + [CH2]CCCCC=O,88.6
C-C,[CH2]CCCC + [CH2]CC=O,88.8
C-C,[CH2]CCC + [CH2]CCC=O,88.8
C-C,[CH2]CC + [CH2]CCCC=O,89.0
C-H,CCCCCCC[C]=O + hydrogen atom ([H]),89.1
C-C,methyl radical ([CH3]) + [CH2]CCCCCC=O,89.4
C-H,CCCCCC[CH]C=O + hydrogen atom ([H]),90.5
C-H,C[CH]CCCCCC=O + hydrogen atom ([H]),98.7
C-H,CC[CH]CCCCC=O + hydrogen atom ([H]),98.7
C-H,CCCC[CH]CCC=O + hydrogen atom ([H]),98.9
C-H,CCC[CH]CCCC=O + hydrogen atom ([H]),99.0
C-H,CCCCC[CH]CC=O + hydrogen atom ([H]),99.3
C-H,[CH2]CCCCCCC=O + hydrogen atom ([H]),101.7

**O=Cc1nnsn1**

bond,radicals formed,bond dissociation enthalpy (kcal/mol)
C-H,O=[C]c1nnsn1 + hydrogen atom ([H]),92.8
C-C,formyl radical ([CH]=O) + [c]1nnsn1,97.2

**2-fluorofuran (Fc1ccco1)**

bond,radicals formed,bond dissociation enthalpy (kcal/mol)
C-H,Fc1c[c]co1 + hydrogen atom ([H]),120.0
C-H,Fc1cc[c]o1 + hydrogen atom ([H]),121.1
C-H,Fc1[c]cco1 + hydrogen atom ([H]),122.0
C-F,fluorine atom ([F]) + [c]1ccco1,130.6

**Fc1cc([SiH3])on1**

bond,radicals formed,bond dissociation enthalpy (kcal/mol)
Si-H,Fc1cc([SiH2])on1 + hydrogen atom ([H]),90.9
C-Si,Fc1c[c]on1 + [SiH3],105.5
C-H,Fc1[c]c([SiH3])on1 + hydrogen atom ([H]),122.4
C-F,fluorine atom ([F]) + [SiH3]c1c[c]no1,127.0

**N#Cc1ccc(N)o1**

bond,radicals formed,bond dissociation enthalpy (kcal/mol)
N-H,N#Cc1ccc([NH])o1 + hydrogen atom ([H]),81.0
C-N,N#Cc1cc[c]o1 + amino radical ([NH2]),113.5
C-H,N#Cc1[c]cc(N)o1 + hydrogen atom ([H]),120.5
C-H,N#Cc1c[c]c(N)o1 + hydrogen atom ([H]),121.4
C-C,[C]#N + Nc1cc[c]o1,141.2

**C=CC=C(C)C(=O)SC**

bond,radicals formed,bond dissociation enthalpy (kcal/mol)
C-S,C=CC=C(C)[C]=O + C[S],73.7
C-S,C=CC=C(C)C(=O)[S] + methyl radical ([CH3]),76.3
C-H,[CH2]C(=CC=C)C(=O)SC + hydrogen atom ([H]),85.1
C-C,C=CC=[C]C + CS[C]=O,92.9
C-H,[CH2]SC(=O)C(C)=CC=C + hydrogen atom ([H]),95.2
C-H,C=[C]C=C(C)C(=O)SC + hydrogen atom ([H]),95.9
C-H,C=C[C]=C(C)C(=O)SC + hydrogen atom ([H]),100.9
C-C,C=CC=[C]C(=O)SC + methyl radical ([CH3]),102.5
C-H,[CH]=CC=C(C)C(=O)SC + hydrogen atom ([H]),112.1
C-C,vinyl radical ([CH]=C) + [CH]=C(C)C(=O)SC,116.0

**CC(N=O)C(=O)O**

bond,radicals formed,bond dissociation enthalpy (kcal/mol)
C-N,C[CH]C(=O)O + [N]=O,29.5
C-C,C[CH]N=O + O=[C]O,57.8
C-C,methyl radical ([CH3]) + O=N[CH]C(=O)O,58.5
C-H,C[C](N=O)C(=O)O + hydrogen atom ([H]),64.9
C-O,CC([C]=O)N=O + hydroxyl radical ([OH]),105.9
O-H,CC(N=O)C([O])=O + hydrogen atom ([H]),110.9

**CC=COC(C)=O**

bond,radicals formed,bond dissociation enthalpy (kcal/mol)
C-O,CC=C[O] + acetyl radical (C[C]=O),73.0
C-H,[CH2]C=COC(C)=O + hydrogen atom ([H]),86.4
C-C,CC=CO[C]=O + methyl radical ([CH3]),94.3
C-H,[CH2]C(=O)OC=CC + hydrogen atom ([H]),98.3
C-O,[CH]=CC + CC([O])=O,100.5
C-C,methyl radical ([CH3]) + [CH]=COC(C)=O,104.2
C-H,C[C]=COC(C)=O + hydrogen atom ([H]),111.0
C-H,CC=[C]OC(C)=O + hydrogen atom ([H]),114.4